Reaction energies, calculated (gas phase, 298.15 K, machine-learned potential, ±3 kJ/mol):

reaction	heat of reaction (kJ/mol)	ΔG (kJ/mol)
C=CC1CC(C(F)(F)F)OC1=O + hydrogen ([H][H]) = CCC1CC(C(F)(F)F)OC1=O	-132	-97